## Acidities (computed, isolated molecules, 298.15 K, machine-learned potential, ±2 kJ/mol)

### CCc1nccc2ccc(NCN)cc12

ion formed,atom,deprotonation enthalpy (kJ/mol)
CCc1nccc2ccc([N-]CN)cc12,N,1468
CCc1nccc2ccc(NC[NH-])cc12,N,1578

### CCc1ncnc(N)n1

ion formed,atom,deprotonation enthalpy (kJ/mol)
CCc1ncnc([NH-])n1,N,1475

### CCc1ncnc(O)n1

ion formed,atom,deprotonation enthalpy (kJ/mol)
CCc1ncnc([O-])n1,O,1395

### CCc1ncnn1C(F)(F)S(C)(=O)=O

ion formed,atom,deprotonation enthalpy (kJ/mol)
[CH2-]S(=O)(=O)C(F)(F)n1ncnc1CC,C,1446

### CCc1ncoc1NC

ion formed,atom,deprotonation enthalpy (kJ/mol)
CCc1ncoc1[N-]C,N,1503

### CCc1nn[nH]c1NO

ion formed,atom,deprotonation enthalpy (kJ/mol)
CCc1nn[n-]c1NO,N,1399
CCc1nn[nH]c1[N-]O,N,1450
CCc1nn[nH]c1N[O-],O,1466

### CCc1nnc(C)[nH]1

ion formed,atom,deprotonation enthalpy (kJ/mol)
CCc1nnc(C)[n-]1,N,1426

### CCc1nnc(CO)o1

ion formed,atom,deprotonation enthalpy (kJ/mol)
CCc1nnc(C[O-])o1,O,1524

### CCc1nnc(CO)s1

ion formed,atom,deprotonation enthalpy (kJ/mol)
CCc1nnc(C[O-])s1,O,1502